## Torsional profiles, calculated (isolated molecules, the rest relaxed at each angle, atoms numbered as in the SMILES, hydrogens last, machine-learned potential, ±0.1 kcal/mol)

### CC(C)(C)c1cc[nH]n1

{"c1_c2_c5_c6_angle_degrees": 0, "energy_kcal_per_mol": 0.0}
{"c1_c2_c5_c6_angle_degrees": 60, "energy_kcal_per_mol": 0.1}
{"c1_c2_c5_c6_angle_degrees": 120, "energy_kcal_per_mol": 0.0}
{"c1_c2_c5_c6_angle_degrees": 180, "energy_kcal_per_mol": 0.1}
{"c1_c2_c5_c6_angle_degrees": 240, "energy_kcal_per_mol": 0.0}
{"c1_c2_c5_c6_angle_degrees": 300, "energy_kcal_per_mol": 0.1}

### O=C(O)[C@@H]1C=COC1

{"o1_c2_c4_c5_angle_degrees": 0, "energy_kcal_per_mol": 1.4}
{"o1_c2_c4_c5_angle_degrees": 60, "energy_kcal_per_mol": 1.5}
{"o1_c2_c4_c5_angle_degrees": 120, "energy_kcal_per_mol": 0.0}
{"o1_c2_c4_c5_angle_degrees": 180, "energy_kcal_per_mol": 1.8}
{"o1_c2_c4_c5_angle_degrees": 240, "energy_kcal_per_mol": 1.5}
{"o1_c2_c4_c5_angle_degrees": 300, "energy_kcal_per_mol": 1.7}

### c1cc(-c2ccc(C3CC3)[nH]2)ccn1

{"c6_c7_c8_c9_angle_degrees": 0, "energy_kcal_per_mol": 0.3}
{"c6_c7_c8_c9_angle_degrees": 60, "energy_kcal_per_mol": 0.4}
{"c6_c7_c8_c9_angle_degrees": 120, "energy_kcal_per_mol": 0.2}
{"c6_c7_c8_c9_angle_degrees": 180, "energy_kcal_per_mol": 1.1}
{"c6_c7_c8_c9_angle_degrees": 240, "energy_kcal_per_mol": 0.2}
{"c6_c7_c8_c9_angle_degrees": 300, "energy_kcal_per_mol": 0.4}